# Calculated isomers (isolated molecules, 298.15 K)

## C8H15NO2 (±0.5 kcal/mol)

| isomer | ΔH relative to the lowest isomer listed (kcal/mol) |
| --- | --- |
| O=[N+]([O-])CCCCCC1CC1 | 78.2 |
| C#CCCOCOCN(C)C | 68.7 |
| C=CCOC(=O)NCC(C)C | 0.0 |

## C6H14BrN (±0.4 kcal/mol)

| isomer | ΔH relative to the lowest isomer listed (kcal/mol) |
| --- | --- |
| C[C@H](Br)CCN(C)C | 10.9 |
| CCC[C@H](Br)N(C)C | 5.6 |
| CC(C)(C)CNCBr | 0.0 |

## C4H8ClNOSi (±0.4 kcal/mol)

| isomer | ΔH relative to the lowest isomer listed (kcal/mol) |
| --- | --- |
| N#C[C@](O)([SiH3])CCCl | 36.1 |
| O=C1N[C@H]([SiH3])[C@H]1CCl | 32.5 |
| O=C(C[SiH3])/N=C/CCl | 31.8 |
| N#CC[SiH2]OCCCl | 0.0 |

## C10H10ClNO (±0.2 kcal/mol)

| isomer | ΔH relative to the lowest isomer listed (kcal/mol) |
| --- | --- |
| O=C1N[C@H](Cc2ccccc2)[C@@H]1Cl | 0.1 |
| O=C1N[C@H](Cc2ccccc2)[C@H]1Cl | 0.0 |